# Vibrations, computed (isolated molecules, harmonic)

## O[C@@H]1C[C@H]2NC[C@H]2O1, C5H9NO2

Harmonic vibrations (cm^-1): 80, 136, 316, 338, 381, 453, 536, 651, 714, 794, 812, 862, 872, 906, 960, 991, 1014, 1028, 1060, 1091, 1104, 1124, 1175, 1201, 1239, 1251, 1265, 1302, 1325, 1346, 1361, 1384, 1397, 1436, 1481, 1506, 3042, 3081, 3084, 3093, 3104, 3114, 3149, 3549, 3829
Zero-point energy: 3.964 eV
Entropy at 298.15 K (vibrations below 60 cm^-1 counted as 60): 343.2 J/(mol K)
Rotational constants (GHz): 4.573, 1.799, 1.516

## O[C@@H]1C[C@@H]2O[C@@H](COc3ncccn3)CC[C@H]2N1, C12H17N3O3

Harmonic vibrations (cm^-1): 25, 38, 48, 74, 115, 124, 155, 190, 211, 248, 271, 310, 349, 387, 412, 418, 469, 475, 477, 508, 537, 567, 593, 638, 648, 687, 764, 791, 807, 808, 825, 872, 881, 895, 914, 922, 975, 994, 1004, 1005, 1008, 1012, 1032, 1064, 1065, 1097, 1114, 1120, 1122, 1138, 1155, 1164, 1185, 1190, 1231, 1243, 1258, 1270, 1292, 1293, 1304, 1310, 1334, 1363, 1367, 1379, 1383, 1392, 1398, 1407, 1415, 1420, 1426, 1465, 1470, 1475, 1487, 1500, 1505, 1512, 1613, 1634, 3006, 3023, 3035, 3039, 3048, 3052, 3063, 3077, 3086, 3104, 3112, 3138, 3177, 3182, 3230, 3508, 3825
Zero-point energy: 8.044 eV
Entropy at 298.15 K (vibrations below 60 cm^-1 counted as 60): 519.3 J/(mol K)
Rotational constants (GHz): 0.864, 0.218, 0.200

## O[C@@H]1C[C@@H]2O[C@H](COc3ncccn3)CC[C@@H]2N1, C12H17N3O3

Harmonic vibrations (cm^-1): 34, 42, 58, 99, 114, 143, 190, 198, 223, 296, 321, 335, 368, 414, 435, 436, 459, 478, 502, 530, 541, 576, 594, 612, 627, 645, 783, 805, 819, 821, 845, 854, 863, 876, 899, 930, 956, 976, 1002, 1006, 1006, 1007, 1021, 1060, 1065, 1071, 1091, 1107, 1112, 1120, 1144, 1163, 1166, 1204, 1231, 1235, 1249, 1273, 1279, 1303, 1314, 1323, 1326, 1337, 1348, 1369, 1376, 1386, 1389, 1408, 1414, 1429, 1440, 1462, 1468, 1475, 1478, 1481, 1493, 1502, 1613, 1634, 2975, 2978, 3027, 3032, 3045, 3062, 3079, 3081, 3087, 3099, 3135, 3142, 3174, 3185, 3229, 3597, 3729
Zero-point energy: 8.043 eV
Entropy at 298.15 K (vibrations below 60 cm^-1 counted as 60): 506.8 J/(mol K)
Rotational constants (GHz): 0.759, 0.336, 0.271

## O[C@@H]1C[C@H]2SCN[C@@H]2O1, C5H9NO2S

Harmonic vibrations (cm^-1): 82, 146, 224, 280, 302, 369, 440, 454, 480, 549, 574, 668, 734, 834, 863, 881, 936, 969, 993, 1025, 1064, 1087, 1123, 1140, 1172, 1196, 1207, 1250, 1281, 1293, 1301, 1353, 1366, 1388, 1406, 1446, 1484, 1498, 1506, 2994, 3058, 3065, 3082, 3095, 3156, 3164, 3498, 3834
Zero-point energy: 4.049 eV
Entropy at 298.15 K (vibrations below 60 cm^-1 counted as 60): 368.5 J/(mol K)
Rotational constants (GHz): 2.897, 1.071, 0.867

## O[C@@H]1C[C@H]2SCN[C@H]2O1, C5H9NO2S

Harmonic vibrations (cm^-1): 63, 125, 211, 286, 358, 414, 448, 464, 551, 579, 687, 716, 770, 784, 813, 882, 911, 962, 973, 977, 1039, 1052, 1090, 1118, 1167, 1193, 1198, 1235, 1240, 1285, 1304, 1317, 1333, 1386, 1406, 1440, 1482, 1491, 1499, 3078, 3081, 3083, 3090, 3122, 3148, 3156, 3547, 3829
Zero-point energy: 4.053 eV
Entropy at 298.15 K (vibrations below 60 cm^-1 counted as 60): 368.2 J/(mol K)
Rotational constants (GHz): 2.865, 1.148, 0.943

## O[C@@H]1CC[C@@H](C(F)F)N1, C5H9F2NO

Harmonic vibrations (cm^-1): 36, 92, 137, 181, 284, 312, 386, 417, 451, 494, 578, 673, 748, 815, 860, 893, 957, 972, 997, 1043, 1089, 1112, 1118, 1152, 1158, 1208, 1225, 1264, 1288, 1328, 1334, 1349, 1374, 1387, 1399, 1455, 1476, 1492, 1513, 3038, 3070, 3080, 3090, 3102, 3132, 3150, 3568, 3841
Zero-point energy: 4.037 eV
Entropy at 298.15 K (vibrations below 60 cm^-1 counted as 60): 384.3 J/(mol K)
Rotational constants (GHz): 3.271, 1.019, 0.879